Reaction enthalpies from bond strengths, calculated (gas phase, 298.15 K, bond dissociation enthalpies in kJ/mol, machine-learned potential, ±2 kJ/mol)

C=CC(OC=CC(=O)OC)[N+](=O)[O-] + Cl -> C=CC(Cl)(OC=CC(=O)OC)[N+](=O)[O-] + [H][H]; broken C-H in C=CC(OC=CC(=O)OC)[N+](=O)[O-] 358, Cl-H in Cl 431; formed C-Cl in C=CC(Cl)(OC=CC(=O)OC)[N+](=O)[O-] 271, H-H in [H][H] 435; ΔH 789 - 706 = 83 kJ/mol